Reaction energies, computed (gas phase, 298.15 K, from a machine-learned potential, ±0.7 kcal/mol):

reaction: type | heat of reaction (kcal/mol) | ΔG (kcal/mol)
- SC1CCCC1Cc1ccccc1 + ClCl -> SC1CC(Cl)CC1Cc1ccccc1 + Cl: chlorination of a saturated carbon | -32.0 | -30.7
- SC1CCCC1Cc1ccccc1 + C -> CC1CCCC1S + Cc1ccccc1: exchange of groups with methane | 3.3 | -0.1
- CC(C)c1ccncc1N(C)C + O[N+](=O)[O-] -> CC(C)c1c(N(C)C)cncc1[N+](=O)[O-] + O: nitration of the aromatic ring with nitric acid | -23.7 | -22.4
- CC(C)c1ccncc1N(C)C + ClCl -> CC(CCl)c1ccncc1N(C)C + Cl: chlorination of a saturated carbon | -28.7 | -28.1
- O=[N+]([O-])CSC[N+](=O)[O-] + 3 [H][H] -> NCSC[N+](=O)[O-] + 2 O: reduction of the nitro group with hydrogen | -108.9 | -106.2
- O=[N+]([O-])CSC[N+](=O)[O-] + ClCl -> O=[N+]([O-])CSC(Cl)[N+](=O)[O-] + Cl: chlorination of a saturated carbon | -20.2 | -19.9
- CSc1cc(F)ccn1 + OO -> CS(=O)c1cc(F)ccn1 + O: oxidation of the sulfur atom with hydrogen peroxide | -48.6 | -47.1
- CSc1cc(F)ccn1 + ClCl -> Fc1ccnc(SCCl)c1 + Cl: chlorination of a saturated carbon | -25.8 | -24.9